# Bonds broken and formed (calculated, gas phase, 298.15 K, bond dissociation enthalpies in kcal/mol, machine-learned potential, ±0.5 kcal/mol)

COCOCC(=O)OC + S (hydrogen sulfide) -> COCS + COC(=O)CO; broken C-O in COCOCC(=O)OC 90.6, S-H in S (hydrogen sulfide) 90.9; formed C-S in COCS 72.4, O-H in COC(=O)CO 109.8; ΔH 181.5 - 182.2 = -0.7 kcal/mol